# Conformers of NC(=O)c1cccc(NC(=O)CC(F)(F)F)c1, calculated (isolated molecules, atoms numbered as in the SMILES, hydrogens last, ±0.4 kJ/mol)

conformer: shape | relative energy (kJ/mol)
1: H18-N1-C2-O3 -164°; N1-C2-C4-C5 -165°; C7-C8-N9-C10 167°; C8-N9-C10-O11 4°; N9-C10-C12-C13 54° | 0.0
2: H18-N1-C2-O3 160°; N1-C2-C4-C5 -18°; C7-C8-N9-C10 6°; C8-N9-C10-O11 -3°; N9-C10-C12-C13 -58° | 0.8
3: H18-N1-C2-O3 161°; N1-C2-C4-C5 -17°; C7-C8-N9-C10 -2°; C8-N9-C10-O11 -1°; N9-C10-C12-C13 -60° | 0.9
4: H18-N1-C2-O3 -10°; N1-C2-C4-C5 -158°; C7-C8-N9-C10 2°; C8-N9-C10-O11 -2°; N9-C10-C12-C13 -54° | 4.8
5: H18-N1-C2-O3 -10°; N1-C2-C4-C5 26°; C7-C8-N9-C10 -170°; C8-N9-C10-O11 -3°; N9-C10-C12-C13 -54° | 7.1